# Computed isomers of C13H20BN5O3 (isolated molecules, 298.15 K, from a machine-learned potential, ±0.014 eV)

isomer: enthalpy above the lowest of these (eV)
C=C[C@H]1[C@H](C(N)=O)N(B(O)O)[C@@]1(/C=C/n1nccc1C)NC: 0.000
C=C[C@H]1[C@@H](C(N)=O)N(B(O)O)[C@]1(/C=C/n1nccc1C)NC: 0.041
C=C[C@H]1[C@H](C(N)=O)N(B(O)O)[C@]1(/C=C\n1nccc1C)NC: 0.132
C=C[C@H]1[C@H](C(N)=O)N(B(O)O)[C@@]1(/C=C\n1nccc1C)NC: 0.224